Calculated positions (pm), relaxed molecules. Atoms in the order of the SMILES, hydrogens last

CCOC(C)=O (ethyl acetate):

Positions:
C1 -50.1 -19.0 -223.7
C2 -43.7 61.8 -96.7
O3 9.0 -24.1 5.9
C4 21.8 33.3 126.8
C5 76.7 -63.8 227.0
O6 -7.7 147.9 149.2
H7 48.9 -54.0 -252.1
H8 -115.0 -105.4 -211.2
H9 -89.5 42.5 -304.5
H10 -141.8 97.2 -65.6
H11 21.3 148.5 -106.5
H12 10.9 -150.2 233.9
H13 84.9 -15.2 323.5
H14 174.3 -99.1 194.2

Bonds of each atom but hydrogen, with their lengths:
C1: C2 150.7, H7 108.8, H8 108.8, H9 108.9
C2: C1 150.7, O3 143.8, H10 108.8, H11 108.8
O3: C2 143.8, C4 134.4
C4: O3 134.4, C5 149.9, O6 120.4
C5: C4 149.9, H12 108.8, H13 108.4, H14 108.8
O6: C4 120.4

Double bond: C4=O6

Angles: C1–C2–O3 107°, C2–O3–C4 115°, O3–C4–C5 111°, O3–C4–O6 123°, C5–C4–O6 126°

CN(C)[C@@H](F)CC(=O)O:

Positions:
C1 -163.6 55.2 -19.0
N2 -19.3 74.0 -26.9
C3 15.5 213.7 -48.0
C4 55.9 14.4 76.2
F5 26.4 69.6 203.4
C6 33.6 -135.2 90.0
C7 52.0 -204.8 -41.7
O8 -33.1 -264.3 -102.1
O9 178.9 -193.3 -86.3
H10 -208.4 99.6 -107.7
H11 -188.5 -50.5 -19.1
H12 -207.1 103.0 69.4
H13 123.7 223.2 -55.4
H14 -19.9 278.3 33.0
H15 -28.5 247.6 -141.5
H16 161.1 36.6 59.0
H17 105.9 -173.5 161.7
H18 -66.4 -155.6 126.9
H19 181.5 -237.8 -172.0

Bonds of each atom but hydrogen, with their lengths:
C1: N2 145.7, H10 108.8, H11 108.6, H12 109.5
N2: C1 145.7, C3 145.5, C4 140.8
C3: N2 145.5, H13 108.9, H14 109.5, H15 108.8
C4: N2 140.8, F5 141.8, C6 151.9, H16 108.9
F5: C4 141.8
C6: C4 151.9, C7 150.1, H17 108.8, H18 108.5
C7: C6 150.1, O8 120.1, O9 135.0
O8: C7 120.1
O9: C7 135.0, H19 96.6

Double bond: C7=O8

Angles: C1–N2–C3 112°, C1–N2–C4 116°, C3–N2–C4 113°, N2–C4–F5 112°, N2–C4–C6 114°, F5–C4–C6 106°, C4–C6–C7 111°, C6–C7–O8 126°, C6–C7–O9 111°, O8–C7–O9 123°

COC[C@@H](NCN)C(=O)O:

Positions:
C1 257.7 24.7 -186.7
O2 168.3 -3.8 -81.1
C3 56.5 82.2 -82.4
C4 -22.4 53.0 43.6
N5 -53.6 -88.5 61.2
C6 -181.7 -130.5 2.9
N7 -297.6 -94.1 80.1
C8 52.5 107.1 166.1
O9 104.5 215.3 167.8
O10 50.6 25.1 271.1
H11 296.8 126.4 -177.8
H12 208.5 13.8 -283.8
H13 339.5 -46.2 -179.6
H14 -4.7 63.3 -171.4
H15 87.9 186.9 -82.2
H16 -115.9 109.7 40.2
H17 22.0 -142.1 19.8
H18 -195.1 -90.0 -97.9
H19 -178.0 -238.9 -5.3
H20 -313.3 5.6 80.3
H21 -287.0 -123.9 176.2
H22 4.4 -54.9 238.6

Bonds of each atom but hydrogen, with their lengths:
C1: O2 141.3, H11 109.3, H12 109.4, H13 108.5
O2: C1 141.3, C3 141.1
C3: O2 141.1, C4 151.5, H14 109.7, H15 109.3
C4: C3 151.5, N5 146.0, C8 153.4, H16 109.4
N5: C4 146.0, C6 146.9, H17 101.5
C6: N5 146.9, N7 143.9, H18 109.5, H19 108.8
N7: C6 143.9, H20 100.9, H21 101.2
C8: C4 153.4, O9 120.1, O10 133.2
O9: C8 120.1
O10: C8 133.2, H22 97.9

Double bond: C8=O9

Angles: C1–O2–C3 112°, O2–C3–C4 107°, C3–C4–N5 113°, C3–C4–C8 110°, N5–C4–C8 110°, C4–N5–C6 115°, N5–C6–N7 115°, C4–C8–O9 123°, C4–C8–O10 114°, O9–C8–O10 123°